Conformers of O=[N+]([O-])[C@@H](O)Cc1ccc([C@H](O)CCC2CCCC2)cc1 (computed, isolated molecules, atoms numbered as in the SMILES, hydrogens last, machine-learned potential, ±0.4 kJ/mol):

| conformer | shape | ΔE (kJ/mol) |
| --- | --- | --- |
| 1 | O1-N2-C4-O5 162°; N2-C4-O5-H23 60°; N2-C4-C6-C7 -64°; C4-C6-C7-C8 91°; C9-C10-C11-O12 -136° | 0.00 |
| 2 | O1-N2-C4-O5 162°; N2-C4-O5-H23 60°; N2-C4-C6-C7 -65°; C4-C6-C7-C8 91°; C9-C10-C11-O12 -143° | 0.44 |
| 3 | O1-N2-C4-O5 162°; N2-C4-O5-H23 61°; N2-C4-C6-C7 -65°; C4-C6-C7-C8 91°; C9-C10-C11-O12 49° | 4.72 |
| 4 | O1-N2-C4-O5 -30°; N2-C4-O5-H23 42°; N2-C4-C6-C7 173°; C4-C6-C7-C8 93°; C9-C10-C11-O12 -141° | 7.53 |
| 5 | O1-N2-C4-O5 -30°; N2-C4-O5-H23 43°; N2-C4-C6-C7 171°; C4-C6-C7-C8 89°; C9-C10-C11-O12 51° | 8.02 |